Computed reaction enthalpies from bond strengths (isolated molecules, 298.15 K, bond dissociation enthalpies in kJ/mol, from a machine-learned potential, ±2 kJ/mol)

CSCC(=O)CC(=O)O + ClCl (chlorine) → O=C(O)Cl + CSCC(=O)CCl: ΔH -69.9 kJ/mol
  broken: C-C in CSCC(=O)CC(=O)O 357.2, Cl-Cl in ClCl (chlorine) 242.0
  formed: C-Cl in O=C(O)Cl 352.0, C-Cl in CSCC(=O)CCl 317.1